Proton affinities of CS(=O)CC(N)C#N (calculated, gas phase, 298.15 K, machine-learned potential, ±0.5 kcal/mol):

ion formed	atom	proton affinity (kcal/mol)
CS(=O)CC([NH3+])C#N	N	214.1
CS(=[OH+])CC(N)C#N	O	213.0